Computed electron affinities of radicals (gas phase, 298.15 K, ±0.6 kcal/mol):

radical	anion	electron affinity (kcal/mol)
CC(=O)OCOC(=O)[C](O)N(C)C	CC(=O)OCOC(=O)[C-](O)N(C)C	29.9
COC[N]c1cccc(C(F)(F)F)c1	COC[N-]c1cccc(C(F)(F)F)c1	53.0
COC(=O)[C]1CCN(C#N)C(=O)C1	COC(=O)[C-]1CCN(C#N)C(=O)C1	53.8
[CH2]C(=O)OCOC(=O)C(O)N(C)C	[CH2-]C(=O)OCOC(=O)C(O)N(C)C	54.2
COC(=O)C1[CH]C(=O)N(C#N)CC1	COC(=O)C1[CH-]C(=O)N(C#N)CC1	57.6
CC(=O)OCOC(=O)C([O])N(C)C	CC(=O)OCOC(=O)C([O-])N(C)C	66.4
[C]#CC1CC1c1ccc(C#N)cc1	[C-]#CC1CC1c1ccc(C#N)cc1	76.8
CC1(C(=O)OC[N+](=O)[O-])CC1(C#N)S(=O)(=O)[CH]OC(F)(F)F	CC1(C(=O)OC[N+](=O)[O-])CC1(C#N)S(=O)(=O)[CH-]OC(F)(F)F	77.4